## Effects of one substituent, calculated (gas phase, 298.15 K, ±0.6 kcal/mol)

### Bond dissociation enthalpy

substituent,molecule,product,bond dissociation enthalpy (kcal/mol)
vinyl,C=CC(N)NC(=O)c1ccccc1,C=C[CH]N + [NH]C(=O)c1ccccc1,76.6
ethynyl,C#CC(N)NC(=O)c1ccccc1,C#C[CH]N + [NH]C(=O)c1ccccc1,78.5
methylsulfonyl,CS(=O)(=O)C(N)NC(=O)c1ccccc1,CS(=O)(=O)[CH]N + [NH]C(=O)c1ccccc1,87.7
trifluoromethyl,NC(NC(=O)c1ccccc1)C(F)(F)F,N[CH]C(F)(F)F + [NH]C(=O)c1ccccc1,88.4
H,NCNC(=O)c1ccccc1,[CH2]N + [NH]C(=O)c1ccccc1,91.0
tert-butyl,CC(C)(C)C(N)NC(=O)c1ccccc1,CC(C)(C)[CH]N + [NH]C(=O)c1ccccc1,91.7
methyl,CC(N)NC(=O)c1ccccc1,C[CH]N + [NH]C(=O)c1ccccc1,92.2
ethyl,CCC(N)NC(=O)c1ccccc1,CC[CH]N + [NH]C(=O)c1ccccc1,92.2
aminomethyl,NCC(N)NC(=O)c1ccccc1,N[CH]CN + [NH]C(=O)c1ccccc1,92.4
acetamido,CC(=O)NC(N)NC(=O)c1ccccc1,CC(=O)N[CH]N + [NH]C(=O)c1ccccc1,93.5
amino,NC(N)NC(=O)c1ccccc1,N[CH]N + [NH]C(=O)c1ccccc1,94.0
acetoxy,CC(=O)OC(N)NC(=O)c1ccccc1,CC(=O)O[CH]N + [NH]C(=O)c1ccccc1,95.5

substituent,molecule,product,bond dissociation enthalpy (kcal/mol)
dimethylamino,CN(C)CC(=O)Nc1cccc(CO)c1,CN(C)CC(=O)Nc1cc[c]c(CO)c1 + [H],113.3
aminomethyl,NCCC(=O)Nc1cccc(CO)c1,NCCC(=O)Nc1cc[c]c(CO)c1 + [H],113.3
amino,NCC(=O)Nc1cccc(CO)c1,NCC(=O)Nc1cc[c]c(CO)c1 + [H],113.4
mercapto,O=C(CS)Nc1cccc(CO)c1,O=C(CS)Nc1cc[c]c(CO)c1 + [H],113.4
vinyl,C=CCC(=O)Nc1cccc(CO)c1,C=CCC(=O)Nc1cc[c]c(CO)c1 + [H],113.4
ethyl,CCCC(=O)Nc1cccc(CO)c1,CCCC(=O)Nc1cc[c]c(CO)c1 + [H],113.4
tert-butyl,CC(C)(C)CC(=O)Nc1cccc(CO)c1,CC(C)(C)CC(=O)Nc1cc[c]c(CO)c1 + [H],113.4
methylsulfonyl,CS(=O)(=O)CC(=O)Nc1cccc(CO)c1,CS(=O)(=O)CC(=O)Nc1cc[c]c(CO)c1 + [H],113.5
hydroxymethyl,O=C(CCO)Nc1cccc(CO)c1,O=C(CCO)Nc1cc[c]c(CO)c1 + [H],113.5
hydroxy,O=C(CO)Nc1cccc(CO)c1,O=C(CO)Nc1cc[c]c(CO)c1 + [H],113.5
formyl,O=CCC(=O)Nc1cccc(CO)c1,O=CCC(=O)Nc1cc[c]c(CO)c1 + [H],114.0
carboxy,O=C(O)CC(=O)Nc1cccc(CO)c1,O=C(O)CC(=O)Nc1cc[c]c(CO)c1 + [H],114.2

### Proton affinity

substituent,molecule,product,proton affinity (kcal/mol)
methylsulfonyl,CS(=O)(=O)CSSCc1ccc([N+](=O)[O-])cc1,CS(=O)(=O)C[SH+]SCc1ccc([N+](=O)[O-])cc1,181.9
fluoro,O=[N+]([O-])c1ccc(CSSCF)cc1,O=[N+]([O-])c1ccc(CS[SH+]CF)cc1,182.7
carboxy,O=C(O)CSSCc1ccc([N+](=O)[O-])cc1,O=C(O)C[SH+]SCc1ccc([N+](=O)[O-])cc1,189.6
H,CSSCc1ccc([N+](=O)[O-])cc1,C[SH+]SCc1ccc([N+](=O)[O-])cc1,189.9
propynyl,CC#CCSSCc1ccc([N+](=O)[O-])cc1,CC#CC[SH+]SCc1ccc([N+](=O)[O-])cc1,193.1
tert-butyl,CC(C)(C)CSSCc1ccc([N+](=O)[O-])cc1,CC(C)(C)C[SH+]SCc1ccc([N+](=O)[O-])cc1,193.9
2-thienyl,O=[N+]([O-])c1ccc(CSSCc2cccs2)cc1,O=[N+]([O-])c1ccc(CS[SH+]Cc2cccs2)cc1,194.1